**Vibrations, calculated (isolated molecules, harmonic)**

**C=Cc1cccc2c1[C@H](C)C[C@H](Br)[C@@]2(C)NN, C14H19BrN2**

Harmonic vibrations (cm^-1): 41, 58, 97, 108, 113, 136, 179, 187, 216, 225, 236, 242, 249, 279, 302, 315, 337, 375, 397, 418, 457, 469, 502, 521, 549, 585, 602, 608, 659, 703, 713, 764, 775, 789, 831, 870, 890, 932, 934, 939, 948, 967, 985, 1004, 1014, 1023, 1049, 1051, 1093, 1100, 1133, 1140, 1165, 1179, 1190, 1207, 1226, 1241, 1256, 1269, 1284, 1303, 1316, 1327, 1332, 1355, 1378, 1385, 1406, 1413, 1444, 1477, 1488, 1495, 1500, 1503, 1510, 1518, 1530, 1620, 1634, 1674, 1678, 3024, 3033, 3044, 3060, 3089, 3104, 3109, 3125, 3136, 3142, 3149, 3161, 3182, 3196, 3206, 3243, 3441, 3542, 3565
Zero-point energy: 8.367 eV
Entropy at 298.15 K (vibrations below 60 cm^-1 counted as 60): 541.5 J/(mol K)
Rotational constants (GHz): 0.685, 0.243, 0.200

**C=Cc1cccc2c1[C@H](C)C[C@@H](Br)[C@@]2(C)NN, C14H19BrN2**

Harmonic vibrations (cm^-1): 38, 54, 94, 116, 120, 145, 186, 202, 215, 228, 243, 248, 270, 280, 316, 328, 346, 354, 374, 412, 444, 482, 501, 523, 558, 579, 612, 617, 667, 704, 734, 765, 780, 808, 828, 851, 902, 917, 932, 940, 941, 976, 995, 998, 1016, 1026, 1050, 1066, 1097, 1107, 1127, 1131, 1154, 1181, 1194, 1204, 1214, 1248, 1257, 1280, 1300, 1304, 1316, 1324, 1333, 1345, 1376, 1388, 1399, 1414, 1445, 1478, 1483, 1495, 1499, 1502, 1508, 1513, 1516, 1624, 1634, 1672, 1675, 3028, 3032, 3042, 3051, 3092, 3100, 3129, 3135, 3140, 3142, 3149, 3160, 3182, 3197, 3210, 3242, 3454, 3472, 3580
Zero-point energy: 8.372 eV
Entropy at 298.15 K (vibrations below 60 cm^-1 counted as 60): 536.9 J/(mol K)
Rotational constants (GHz): 0.555, 0.297, 0.261

**C=Cc1cccc2c1C[C@H](CCO)S[C@]2(C)OC(F)(F)F, C15H17F3O2S**

Harmonic vibrations (cm^-1): 27, 40, 47, 55, 74, 86, 111, 138, 149, 178, 192, 233, 235, 260, 266, 272, 299, 306, 325, 344, 350, 381, 383, 423, 467, 484, 490, 496, 510, 534, 567, 590, 628, 661, 662, 698, 708, 724, 749, 774, 817, 823, 834, 856, 887, 922, 937, 941, 975, 984, 993, 999, 1026, 1051, 1084, 1093, 1100, 1107, 1120, 1131, 1147, 1182, 1184, 1191, 1217, 1229, 1244, 1248, 1268, 1281, 1284, 1296, 1305, 1323, 1333, 1354, 1380, 1399, 1420, 1445, 1453, 1482, 1483, 1487, 1492, 1502, 1506, 1537, 1627, 1636, 1675, 3008, 3036, 3047, 3062, 3064, 3082, 3098, 3111, 3147, 3148, 3157, 3163, 3185, 3196, 3208, 3241, 3860
Zero-point energy: 8.123 eV
Entropy at 298.15 K (vibrations below 60 cm^-1 counted as 60): 605.3 J/(mol K)
Rotational constants (GHz): 0.425, 0.218, 0.174